Reaction energies (calculated, gas phase, 298.15 K, machine-learned potential, ±3 kJ/mol):

reaction	type	reaction enthalpy (kJ/mol)	ΔG (kJ/mol)
COC1SC(F)(Cl)NCC1C + ClCl = COC1(Cl)SC(F)(Cl)NCC1C + Cl	chlorination of a saturated carbon	-129.4	-124.6
COC1SC(F)(Cl)NCC1C + O = COC1SC(O)(F)NCC1C + Cl	exchange of chlorine for hydroxyl	-25.6	-23.1